Bond lengths and angles, computed (isolated molecules, atoms numbered as in the SMILES, hydrogens last):

O=C(CO)CC(=O)c1ccco1

bond	length (Å)
O1=C2	1.208
C2-C3	1.522
C3-O4	1.403
C2-C5	1.523
C5-C6	1.514
C6=O7	1.223
C6-C8	1.457
C8:C9	1.365
C9:C10	1.420
C10:C11	1.361
C11:O12	1.350
O12:C8	1.365
C3-H13	1.094
C3-H14	1.089
O4-H15	0.966
C5-H16	1.092
C5-H17	1.085
C9-H18	1.075
C10-H19	1.075
C11-H20	1.074

angle	value (degrees)
O1-C2-C3	120.7
O1-C2-C5	121.0
C3-C2-C5	118.3
C2-C3-O4	114.9
C2-C5-C6	110.6
C5-C6-O7	122.0
C5-C6-C8	118.4
O7-C6-C8	119.6
C6-C8-C9	130.7
C6-C8-O12	119.1
C9-C8-O12	110.2
C8-C9-C10	106.2
C9-C10-C11	106.0
C10-C11-O12	111.0

O=C(Cl)CC(=O)C(F)(F)F

bond	length (Å)
O1=C2	1.183
C2-Cl3	1.771
C2-C4	1.506
C4-C5	1.513
C5=O6	1.197
C5-C7	1.543
C7-F8	1.337
C7-F9	1.315
C7-F10	1.336
C4-H11	1.090
C4-H12	1.089

angle	value (degrees)
O1-C2-Cl3	121.8
O1-C2-C4	126.0
Cl3-C2-C4	112.2
C2-C4-C5	110.8
C4-C5-O6	125.1
C4-C5-C7	114.3
O6-C5-C7	120.6
C5-C7-F8	109.8
C5-C7-F9	111.9
C5-C7-F10	109.5
F8-C7-F9	108.9
F8-C7-F10	107.7
F9-C7-F10	108.9

O=C(Cl)CC(=O)C1CC1

bond	length (Å)
O1=C2	1.185
C2-Cl3	1.781
C2-C4	1.502
C4-C5	1.529
C5=O6	1.210
C5-C7	1.479
C7-C8	1.519
C8-C9	1.483
C9-C7	1.514
C4-H10	1.090
C4-H11	1.086
C7-H12	1.080
C8-H13	1.079
C8-H14	1.078
C9-H15	1.079
C9-H16	1.078

angle	value (degrees)
O1-C2-Cl3	120.9
O1-C2-C4	127.1
Cl3-C2-C4	112.0
C2-C4-C5	111.7
C4-C5-O6	120.4
C4-C5-C7	116.6
O6-C5-C7	123.0
C5-C7-C8	116.1
C5-C7-C9	117.0
C8-C7-C9	58.5
C7-C8-C9	60.6
C8-C9-C7	60.9